Bonds broken and formed (computed, gas phase, 298.15 K, bond dissociation enthalpies in kJ/mol, ±2 kJ/mol)

COCOCC(C)(C)C + [H][H] (hydrogen) -> CO (methanol) + COCC(C)(C)C
Broken: O-C in COCOCC(C)(C)C 371.6, H-H in [H][H] (hydrogen) 435.4
Formed: O-H in CO (methanol) 438.1, C-H in COCC(C)(C)C 401.9
ΔH = 807.0 - 840.0 = -33.0 kJ/mol

COCOCC(C)=O + ClCl (chlorine) -> COCOCC(=O)CCl + Cl (hydrogen chloride)
Broken: C-H in COCOCC(C)=O 400.0, Cl-Cl in ClCl (chlorine) 242.0
Formed: C-Cl in COCOCC(=O)CCl 313.6, H-Cl in Cl (hydrogen chloride) 431.1
ΔH = 642.0 - 744.7 = -102.7 kJ/mol

COCOCC(F)(F)F + C (methane) -> CCOCC(F)(F)F + CO (methanol)
Broken: C-O in COCOCC(F)(F)F 377.1, C-H in C (methane) 438.0
Formed: C-C in CCOCC(F)(F)F 371.3, O-H in CO (methanol) 438.1
ΔH = 815.1 - 809.4 = 5.7 kJ/mol